## Calculated conformers (gas phase, atoms numbered as in the SMILES, hydrogens last, ±0.4 kJ/mol)

### CC(=O)[C@H]1C[C@]2(C(C)(C)C)C[C@@H](N)O[C@@]12O

conformer	shape	energy above the lowest (kJ/mol)
1	C1-C2-C4-C5 -145°; C5-C6-C7-C8 41°; C11-C12-N13-H35 -167°; O14-C15-O16-H37 62°	0.0
2	C1-C2-C4-C5 55°; C5-C6-C7-C8 165°; C11-C12-N13-H35 70°; O14-C15-O16-H37 59°	7.2
3	C1-C2-C4-C5 -146°; C5-C6-C7-C8 165°; C11-C12-N13-H35 -167°; O14-C15-O16-H37 171°	7.2
4	C1-C2-C4-C5 -146°; C5-C6-C7-C8 166°; C11-C12-N13-H35 26°; O14-C15-O16-H37 65°	12.4

### O=C(Cc1ccncc1)SCC1CC1

conformer	shape	energy above the lowest (kJ/mol)
1	O1-C2-C3-C4 83°; C2-C3-C4-C5 -66°; O1-C2-S10-C11 -6°; C2-S10-C11-C12 -95°; S10-C11-C12-C13 150°	0.0
2	O1-C2-C3-C4 -79°; C2-C3-C4-C5 -111°; O1-C2-S10-C11 4°; C2-S10-C11-C12 79°; S10-C11-C12-C13 151°	0.9
3	O1-C2-C3-C4 78°; C2-C3-C4-C5 109°; O1-C2-S10-C11 0°; C2-S10-C11-C12 96°; S10-C11-C12-C13 -152°	1.1
4	O1-C2-C3-C4 -81°; C2-C3-C4-C5 -109°; O1-C2-S10-C11 2°; C2-S10-C11-C12 -82°; S10-C11-C12-C13 -82°	1.7
5	O1-C2-C3-C4 -80°; C2-C3-C4-C5 -105°; O1-C2-S10-C11 2°; C2-S10-C11-C12 178°; S10-C11-C12-C13 -80°	4.2

### CCNC(=S)NCCl

conformer	shape	energy above the lowest (kJ/mol)
1	C1-C2-N3-C4 -83°; C2-N3-C4-S5 -3°; N3-C4-N6-C7 7°; C4-N6-C7-Cl8 -76°	0.0
2	C1-C2-N3-C4 176°; C2-N3-C4-S5 -2°; N3-C4-N6-C7 4°; C4-N6-C7-Cl8 -75°	0.7
3	C1-C2-N3-C4 179°; C2-N3-C4-S5 -178°; N3-C4-N6-C7 179°; C4-N6-C7-Cl8 179°	13.1
4	C1-C2-N3-C4 -82°; C2-N3-C4-S5 -6°; N3-C4-N6-C7 172°; C4-N6-C7-Cl8 178°	13.6
5	C1-C2-N3-C4 -73°; C2-N3-C4-S5 171°; N3-C4-N6-C7 -175°; C4-N6-C7-Cl8 -171°	14.9